**Calculated bond strengths (isolated molecules, 298.15 K, ±0.4 kcal/mol)**

CC(C)C=CC1CC1:

bond: radicals formed | bond dissociation enthalpy (kcal/mol)
C-C: [CH]=CC(C)C + [CH]1CC1 | 109.8
C-H: CC(C)C=CC1[CH]C1 + [H] | 108.6
C-H: CC(C)[C]=CC1CC1 + [H] | 108.5
C-H: CC(C)C=[C]C1CC1 + [H] | 106.7
C-H: [CH2]C(C)C=CC1CC1 + [H] | 101.9
C-C: C[CH]C + [CH]=CC1CC1 | 98.5
C-H: CC(C)C=C[C]1CC1 + [H] | 94.9
C-H: C[C](C)C=CC1CC1 + [H] | 82.4
C-C: [CH3] + C[CH]C=CC1CC1 | 73.7

CC(C)C=CCC#N:

C-H: CC(C)C=[C]CC#N + [H] | 110.4
C-H: CC(C)[C]=CCC#N + [H] | 109.3
C-C: [CH2]C=CC(C)C + [C]#N | 106.4
C-H: [CH2]C(C)C=CCC#N + [H] | 102.6
C-C: C[CH]C + [CH]=CCC#N | 100.9
C-C: [CH]=CC(C)C + [CH2]C#N | 94.4
C-H: C[C](C)C=CCC#N + [H] | 83.4
C-H: CC(C)C=C[CH]C#N + [H] | 81.1
C-C: [CH3] + C[CH]C=CCC#N | 75.0

CC(C)C=CCCl:

C-H: CC(C)[C]=CCCl + [H] | 108.7
C-H: CC(C)C=[C]CCl + [H] | 108.7
C-H: [CH2]C(C)C=CCCl + [H] | 102.1
C-C: C[CH]C + [CH]=CCCl | 100.3
C-C: [CH]=CC(C)C + [CH2]Cl | 99.6
C-H: CC(C)C=C[CH]Cl + [H] | 84.3
C-H: C[C](C)C=CCCl + [H] | 82.5
C-C: [CH3] + C[CH]C=CCCl | 74.2
C-Cl: [CH2]C=CC(C)C + [Cl] | 70.1

CC(C)C=CCO:

C-H: CC(C)C=[C]CO + [H] | 109.8
C-H: CC(C)[C]=CCO + [H] | 108.5
O-H: CC(C)C=CC[O] + [H] | 105.6
C-H: [CH2]C(C)C=CCO + [H] | 102.0
C-C: C[CH]C + [CH]=CCO | 99.6
C-C: [CH]=CC(C)C + [CH2]O | 97.8
C-H: C[C](C)C=CCO + [H] | 83.0
C-H: CC(C)C=C[CH]O + [H] | 81.3
C-O: [CH2]C=CC(C)C + [OH] | 79.6
C-C: [CH3] + C[CH]C=CCO | 74.5

CC(C)C=CCl:

C-H: CC(C)C=[C]Cl + [H] | 108.9
C-H: CC(C)[C]=CCl + [H] | 108.5
C-H: [CH2]C(C)C=CCl + [H] | 102.1
C-C: C[CH]C + [CH]=CCl | 100.7
C-Cl: [CH]=CC(C)C + [Cl] | 95.4
C-H: C[C](C)C=CCl + [H] | 82.6
C-C: [CH3] + C[CH]C=CCl | 74.1

CC(C)C=CN(C)C:

C-H: CC(C)[C]=CN(C)C + [H] | 109.8
C-H: CC(C)C=[C]N(C)C + [H] | 106.7
C-H: [CH2]C(C)C=CN(C)C + [H] | 101.7
C-C: C[CH]C + [CH]=CN(C)C | 99.5
C-N: [CH]=CC(C)C + C[N]C | 94.8
C-H: [CH2]N(C)C=CC(C)C + [H] | 90.8
C-H: C[C](C)C=CN(C)C + [H] | 82.1
C-C: [CH3] + C[CH]C=CN(C)C | 72.7
C-N: C[N]C=CC(C)C + [CH3] | 67.0

CC(C)C=CS:

C-H: CC(C)[C]=CS + [H] | 108.2
C-H: CC(C)C=[C]S + [H] | 104.6
C-H: [CH2]C(C)C=CS + [H] | 102.0
C-C: C[CH]C + [CH]=CS | 99.4
C-S: [CH]=CC(C)C + [SH] | 86.6
C-H: C[C](C)C=CS + [H] | 81.1
S-H: CC(C)C=C[S] + [H] | 79.5
C-C: [CH3] + C[CH]C=CS | 72.3

CC=CB(O)O:

B-O: CC=C[B]O + [OH] | 147.6
C-B: [CH]=CC + O[B]O | 116.4
O-H: CC=CB([O])O + [H] | 115.4
C-H: C[C]=CB(O)O + [H] | 105.4
C-H: CC=[C]B(O)O + [H] | 104.7
C-C: [CH3] + [CH]=CB(O)O | 99.6
C-H: [CH2]C=CB(O)O + [H] | 86.0